# Bond dissociation enthalpies, computed (gas phase, 298.15 K, machine-learned potential, ±2 kJ/mol)

## CCCC(=O)C[Si](C)(C)C

bond: radicals formed | bond dissociation enthalpy (kJ/mol)
C-C: [CH2]CC + C[Si](C)(C)C[C]=O | 351
C-C: ethyl radical, [CH2]C + [CH2]C(=O)C[Si](C)(C)C | 352
C-C: CCC[C]=O + [CH2][Si](C)(C)C | 356
C-Si: [CH2]C(=O)CCC + C[Si](C)C | 371
C-C: methyl radical, [CH3] + [CH2]CC(=O)C[Si](C)(C)C | 375
C-H: CC[CH]C(=O)C[Si](C)(C)C + hydrogen atom, [H] | 386
C-Si: CCCC(=O)C[Si](C)C + methyl radical, [CH3] | 387
C-H: CCCC(=O)[CH][Si](C)(C)C + hydrogen atom, [H] | 399
C-H: C[CH]CC(=O)C[Si](C)(C)C + hydrogen atom, [H] | 414
C-H: [CH2][Si](C)(C)CC(=O)CCC + hydrogen atom, [H] | 423
C-H: [CH2]CCC(=O)C[Si](C)(C)C + hydrogen atom, [H] | 425

## O=C(c1cccc(Cl)c1)C1CCC2CCNC2C1

C-C: O=[C]c1cccc(Cl)c1 + [CH]1CCC2CCNC2C1 | 357
C-H: O=C([C]1CCC2CCNC2C1)c1cccc(Cl)c1 + hydrogen atom, [H] | 379
C-H: O=C(c1cccc(Cl)c1)C1CCC2CCN[C]2C1 + hydrogen atom, [H] | 383
N-H: O=C(c1cccc(Cl)c1)C1CCC2CC[N]C2C1 + hydrogen atom, [H] | 388
C-H: O=C(c1cccc(Cl)c1)C1CCC2C[CH]NC2C1 + hydrogen atom, [H] | 392
C-H: O=C(c1cccc(Cl)c1)C1CC[C]2CCNC2C1 + hydrogen atom, [H] | 408
C-C: O=[C]C1CCC2CCNC2C1 + Clc1c[c]ccc1 | 410
C-Cl: O=C(c1c[c]ccc1)C1CCC2CCNC2C1 + chlorine atom, [Cl] | 411
C-H: O=C(c1cccc(Cl)c1)C1C[CH]C2CCNC2C1 + hydrogen atom, [H] | 411
C-H: O=C(c1cccc(Cl)c1)C1CCC2[CH]CNC2C1 + hydrogen atom, [H] | 417
C-H: O=C(c1cccc(Cl)c1)C1[CH]C2NCCC2CC1 + hydrogen atom, [H] | 420
C-H: O=C(c1cccc(Cl)c1)C1[CH]CC2CCNC2C1 + hydrogen atom, [H] | 422
C-H: O=C(c1[c]ccc(Cl)c1)C1CCC2CCNC2C1 + hydrogen atom, [H] | 472
C-H: O=C(c1c[c]cc(Cl)c1)C1CCC2CCNC2C1 + hydrogen atom, [H] | 473
C-H: O=C(c1[c]c(Cl)ccc1)C1CCC2CCNC2C1 + hydrogen atom, [H] | 476
C-H: O=C(c1cc[c]c(Cl)c1)C1CCC2CCNC2C1 + hydrogen atom, [H] | 488

## COC(=O)C=CC=NB(O)O

C-H: COC(=O)C=C[C]=NB(O)O + hydrogen atom, [H] | 355
C-O: methyl radical, [CH3] + [O]C(=O)C=CC=NB(O)O | 371
C-O: methoxy radical, C[O] + O=[C]C=CC=NB(O)O | 386
C-H: [CH2]OC(=O)C=CC=NB(O)O + hydrogen atom, [H] | 415
C-C: [CH]=CC(=O)OC + [CH]=NB(O)O | 423
C-H: COC(=O)C=[C]C=NB(O)O + hydrogen atom, [H] | 441
C-C: CO[C]=O + [CH]=CC=NB(O)O | 442
B-N: COC(=O)C=CC=[N] + O[B]O | 445
C-H: COC(=O)[C]=CC=NB(O)O + hydrogen atom, [H] | 472
O-H: COC(=O)C=CC=NB([O])O + hydrogen atom, [H] | 479
B-O: COC(=O)C=CC=N[B]O + hydroxyl radical, [OH] | 523